Tautomeric equilibria (computed, isolated molecules, 298.15 K, from a machine-learned potential, ±0.4 kcal/mol)

| tautomer A | tautomer B | ΔH (A to B) (kcal/mol) | ΔG (A to B) (kcal/mol) |
| --- | --- | --- | --- |
| CC(C)(O)C=CO | CC(C)(O)CC=O | -7.2 | -7.3 |
| CC(C)(O)C=[N+]([O-])O | CC(C)(O)C[N+](=O)[O-] | -12.2 | -12.2 |
| CC(C)(S)C=C(O)O | CC(C)(S)CC(=O)O | -22.8 | -22.9 |
| CC(C)(S)C=[N+]([O-])O | CC(C)(S)C[N+](=O)[O-] | -11.1 | -11.3 |
| CCC(C)(C)C=C(N)O | CCC(C)(C)CC(N)=O | -25.1 | -25.2 |
| CCC(C)(C)CC(=N)O | CCC(C)(C)CC(N)=O | -11.3 | -11.9 |
| C=C(O)C(C)(C)CCC | CCCC(C)(C)C(C)=O | -11.2 | -11.8 |